Calculated geometry (gas phase, Å, at the energy minimum)

26
C11H12FNO
C 0.5823 -1.3100 1.5035
C 0.7356 -1.3196 0.1300
N 0.5391 -2.8681 -3.1719
C 0.3368 -1.8150 -2.7388
C -1.0421 0.2707 -0.0889
H -0.7680 -0.0657 -2.6467
C -0.3918 -0.5011 2.0946
H -1.6755 0.8946 -0.7064
H 1.0695 1.8969 -1.0257
H 1.9670 2.4700 -2.4518
C -1.2100 0.2912 1.2958
C -0.0752 -0.5250 -0.6854
F -0.0317 2.3637 -2.6367
H 2.2388 0.0198 -2.1500
H -2.4532 -0.0550 3.7509
H 1.1991 -1.9269 2.1406
H -1.3486 0.0578 5.1385
C -1.4524 0.2355 4.0739
C 1.1467 1.8411 -2.1103
O -0.4639 -0.5603 3.4483
H 1.4819 -1.9644 -0.3166
H -1.9738 0.9196 1.7258
C 1.3213 0.4208 -2.5849
H 1.4330 0.4069 -3.6691
H -1.2965 1.2951 3.8649
C 0.1315 -0.4727 -2.1836

Structure: COc1ccc([C@H](C#N)CCF)cc1

30
C14H13NO2
H -1.1230 -2.7782 0.4690
C 3.2559 1.9551 -1.3600
H -0.1109 -1.0390 2.3189
C -2.0846 -1.1088 1.4508
C -0.7633 -0.3855 1.7420
C 4.1132 1.1192 -1.9749
O -0.9303 -0.9773 -0.5589
C -0.1713 -0.1404 0.3448
H 0.6217 2.9447 -1.0224
C -1.4348 2.0124 0.1975
C -0.2503 1.2831 -0.1309
N 1.3408 -0.8981 -2.3944
C 2.1712 0.0967 -1.9607
C 0.7444 1.8864 -0.8184
H 0.8745 -0.4533 0.3122
O 3.4579 -0.0307 -2.3529
H 0.4716 -1.0251 -1.8927
H -2.5600 -2.1905 -0.4064
H 3.4888 2.9237 -0.9533
C -1.7073 -1.8930 0.1979
H -3.3408 3.1145 0.7513
C -2.9466 -2.6529 3.4395
H -3.2888 -3.2705 4.2322
C -2.5659 -1.9426 2.5430
C 1.9714 1.2940 -1.3159
H 1.8142 -1.7541 -2.6265
C -2.4528 2.5891 0.5013
H -2.8435 -0.3730 1.1815
H 5.1595 1.1558 -2.2081
H -0.9108 0.5384 2.2946

Structure: C#C/C(=C/c1ccoc1N)[C@H]1C[C@H](C#C)CO1

30
C14H13NO2
C 1.8685 -1.5923 0.6602
H -0.4107 3.2140 1.4188
C 0.6285 -2.5004 -1.1191
C -2.3972 2.1601 -0.9588
H 0.7516 -5.8378 1.9569
H 2.7659 -2.1938 0.5157
H -2.3950 0.9426 -2.5525
H 2.7175 -0.1954 -0.7782
H -0.5988 0.2026 -1.3479
H -2.7299 4.6056 1.0261
H 2.6206 2.6146 2.5888
C 2.1153 2.0575 1.8392
H -0.2551 -1.9148 0.7522
O 1.1303 -1.2353 -1.5451
H -3.6716 2.0104 -2.4921
C -0.2969 0.9018 -0.5764
C -2.3162 3.7437 0.5399
N -3.0297 1.4478 -1.9565
O -3.0775 3.2184 -0.4834
C 1.7383 -0.5523 -0.4533
H -0.3656 -2.6448 -1.5394
H 1.2862 -3.2975 -1.4730
C 1.5153 1.4463 0.9850
C 0.6664 -3.7721 1.0271
C 0.9069 0.6460 -0.0250
C 0.7136 -4.8721 1.5180
C -1.2182 1.9700 -0.2860
C -1.1854 3.0300 0.6983
H 1.8935 -1.1478 1.6516
C 0.6293 -2.4548 0.4089

Structure: C#C/C(=C\c1ccoc1N)[C@H]1C[C@H](C#C)CO1

27
C8H15NO2Si
H 2.1549 1.9733 -0.8954
H -1.9233 0.6433 -0.8795
H -0.6219 3.4696 2.0047
O -0.7573 -1.2395 0.0321
N -0.1575 -2.3275 0.6958
H 0.3991 2.0745 2.3425
C 1.0569 -5.4503 -0.5506
H 1.5373 -6.3511 -0.2007
C -1.1482 -0.2418 0.9009
H -1.6083 4.0273 -0.8539
H 1.0950 3.5219 1.6011
H -0.9456 3.1172 -2.2136
H 0.8335 -5.3800 -1.6066
C 0.2145 2.8786 1.6295
H 0.0645 4.2739 -1.3488
H -0.1464 -3.1164 -1.2144
Si -0.1596 2.1818 -0.0550
O -1.0818 -0.3238 2.0918
C -0.7167 3.5220 -1.2270
H -2.4041 1.4269 0.6465
C 1.3244 1.2833 -0.7385
C 0.1036 -3.2397 -0.1633
H 1.6616 0.5046 -0.0526
C 0.7486 -4.4570 0.2894
H 1.0958 0.8084 -1.6934
H 0.9686 -4.5213 1.3463
C -1.5878 0.9418 0.1128

Structure: C=C/C=N/OC(=O)C[Si](C)(C)C

19
C7H9FO2
H 2.3016 -2.5595 -3.4048
H -0.9431 3.6420 1.4303
F -1.0191 -2.1214 -0.7817
C -0.6064 1.7928 0.4941
H 0.3120 0.0026 1.2353
C 0.7514 -1.7062 -2.2636
C -0.9908 2.0457 2.9213
H -1.3815 -0.1773 0.8014
C -0.8502 2.5721 1.5576
C 0.1807 -1.4261 -0.9188
H 0.8252 -1.7853 -0.1106
C -0.4488 0.3106 0.5127
H -0.5096 2.2462 -0.4845
H 0.1698 -1.3490 -3.1030
H 2.4644 -2.7100 -1.5715
C 1.8984 -2.3585 -2.4238
O -0.0666 -0.0790 -0.8049
H -1.1348 2.7966 3.7149
O -0.9527 0.8636 3.1997

Structure: C=C[C@H](F)OC/C=C\C=O

28
C8H15N3O2
C -0.0111 0.0799 -0.5636
N 1.2244 -0.6606 -0.7521
H 0.4666 3.4633 1.1073
H -2.9967 -1.5939 1.0095
H 3.3609 -2.0118 -1.0330
H 4.2433 -0.6292 -1.7141
N -0.2946 0.3716 0.8314
O -0.9779 1.9501 2.3215
H -1.1672 -0.3694 2.5538
N 0.3895 2.5912 0.6152
C 3.6315 -0.9694 -0.8827
H -2.5450 0.8596 -0.7043
O 2.5678 1.1557 -0.6859
H -0.6787 -1.5812 1.3736
H 1.1864 -1.6642 -0.7471
C -2.5568 -0.6019 0.8915
H -3.1863 0.1050 1.4286
H -1.0473 -1.7738 -0.9910
C -1.1472 -0.6024 1.4948
H 4.2238 -0.8796 0.0254
C 2.4384 -0.0587 -0.7618
C -2.4872 -0.2252 -0.5944
H -1.1350 -0.5744 -2.2706
C -0.3305 1.6658 1.3267
H -3.3309 -0.6440 -1.1408
H 1.2247 2.2748 0.1356
C -1.1693 -0.7041 -1.1898
H 0.1045 1.0270 -1.0836

Structure: CC(=O)N[C@H]1CCCCN1C(N)=O